Calculated reaction thermochemistry (gas phase, 298.15 K, ±0.02 eV):

{"reaction": "CS(=O)C=C[N+](=O)[O-] + ClCl (chlorine) → O=[N+]([O-])C=CS(=O)CCl + Cl (hydrogen chloride)", "type": "chlorination of a saturated carbon", "heat_of_reaction_ev": -1.036, "gibbs_energy_of_reaction_ev": -1.015}
{"reaction": "CS(=O)C=C[N+](=O)[O-] + O (water) → CS(=O)CC(O)[N+](=O)[O-]", "type": "addition of water to the C=C bond", "heat_of_reaction_ev": -0.783, "gibbs_energy_of_reaction_ev": -0.268}
{"reaction": "O=C(O)C[N+](=O)[O-] + ClCl (chlorine) → O=C(O)C(Cl)[N+](=O)[O-] + Cl (hydrogen chloride)", "type": "chlorination of a saturated carbon", "heat_of_reaction_ev": -0.895, "gibbs_energy_of_reaction_ev": -0.859}
{"reaction": "O=C(O)C[N+](=O)[O-] + CO (methanol) → COC(=O)C[N+](=O)[O-] + O (water)", "type": "esterification with methanol", "heat_of_reaction_ev": -0.245, "gibbs_energy_of_reaction_ev": -0.193}